**Computed conformers (gas phase, atoms numbered as in the SMILES, hydrogens last, machine-learned potential, ±0.4 kJ/mol)**

N#C[C@H]1CC[C@H]2C[C@@H]3CCN(CO)[C@@H]3[C@@H]2C1

conformer: shape | relative energy (kJ/mol)
1: C10-N11-C12-O13 59°; N11-C12-O13-H32 78°; C2 on C3 axial; C7 on C6 equatorial; C14 on C15 equatorial | 0.0
2: C10-N11-C12-O13 62°; N11-C12-O13-H32 176°; C2 on C3 axial; C7 on C6 equatorial; C14 on C15 equatorial | 3.0
3: C10-N11-C12-O13 -167°; N11-C12-O13-H32 57°; C2 on C3 axial; C7 on C6 equatorial; C14 on C15 equatorial | 4.8
4: C10-N11-C12-O13 -71°; N11-C12-O13-H32 159°; C2 on C3 axial; C7 on C6 equatorial; C14 on C15 equatorial | 8.6
5: C10-N11-C12-O13 -173°; N11-C12-O13-H32 -86°; C2 on C3 axial; C7 on C6 equatorial; C14 on C15 equatorial | 12.8

N#C[C@H]1CC[C@@H]2C[C@H]3CCN(CO)[C@H]3[C@H]2C1

1: C10-N11-C12-O13 -65°; N11-C12-O13-H32 76°; C2 on C3 equatorial; C7 on C6 equatorial; C14 on C15 equatorial | 0.0
2: C10-N11-C12-O13 -62°; N11-C12-O13-H32 -178°; C2 on C3 equatorial; C7 on C6 equatorial; C14 on C15 equatorial | 3.1
3: C10-N11-C12-O13 69°; N11-C12-O13-H32 -166°; C2 on C3 equatorial; C7 on C6 equatorial; C14 on C15 equatorial | 10.8
4: C10-N11-C12-O13 173°; N11-C12-O13-H32 88°; C2 on C3 equatorial; C7 on C6 equatorial; C14 on C15 equatorial | 16.8
5: C10-N11-C12-O13 68°; N11-C12-O13-H32 51° | 24.0

CC(=O)c1ccnc(C(N)=O)n1

1: C1-C2-C4-C5 179°; N7-C8-C9-N10 1°; C8-C9-N10-H18 -1° | 0.0
2: C1-C2-C4-C5 179°; N7-C8-C9-N10 -179°; C8-C9-N10-H18 -178° | 5.6
3: C1-C2-C4-C5 0°; N7-C8-C9-N10 179°; C8-C9-N10-H18 1° | 21.9
4: C1-C2-C4-C5 -19°; N7-C8-C9-N10 -2°; C8-C9-N10-H18 1° | 30.4

N[C@H]1CCC[C@H](F)C1

1: H9-N1-C2-C3 61°; N1 on C2 equatorial; F7 on C6 axial | 0.0
2: H9-N1-C2-C3 60°; N1 on C2 axial; F7 on C6 equatorial | 2.0
3: H9-N1-C2-C3 62°; N1 on C2 axial; F7 on C6 equatorial | 7.8
4: H9-N1-C2-C3 66° | 27.7

N[C@H]1CCC[C@@H](F)C1

1: H9-N1-C2-C3 61°; N1 on C2 equatorial; F7 on C6 equatorial | 0.0
2: H9-N1-C2-C3 -70°; N1 on C2 axial; F7 on C6 axial | 3.9
3: H9-N1-C2-C3 77°; N1 on C2 axial; F7 on C6 axial | 12.0
4: H9-N1-C2-C3 59° | 22.7
5: H9-N1-C2-C3 -65° | 25.0

CN(C)C[C@H](N)S

1: C1-N2-C4-C5 69°; N2-C4-C5-N6 179°; C4-C5-N6-H17 -69°; C4-C5-S7-H19 -34° | 0.0
2: C1-N2-C4-C5 163°; N2-C4-C5-N6 -59°; C4-C5-N6-H17 171°; C4-C5-S7-H19 68° | 0.2
3: C1-N2-C4-C5 125°; N2-C4-C5-N6 59°; C4-C5-N6-H17 -62°; C4-C5-S7-H19 57° | 2.2
4: C1-N2-C4-C5 161°; N2-C4-C5-N6 -57°; C4-C5-N6-H17 45°; C4-C5-S7-H19 179° | 5.3
5: C1-N2-C4-C5 66°; N2-C4-C5-N6 177°; C4-C5-N6-H17 63°; C4-C5-S7-H19 -29° | 7.9